Electron affinities of radicals (computed, isolated molecules, 298.15 K, ±0.5 kcal/mol)

radical	anion	electron affinity (kcal/mol)
[CH2]C(=O)CC(=O)Nc1ccccc1	[CH2-]C(=O)CC(=O)Nc1ccccc1	63.9
CC(=O)[CH]C(=O)Nc1ccccc1	CC(=O)[CH-]C(=O)Nc1ccccc1	71.3
CC(=O)CC(=O)[N]c1ccccc1	CC(=O)CC(=O)[N-]c1ccccc1	68.9
[CH2]C(=O)NC=NOC(=O)COC(C)=O	[CH2-]C(=O)NC=NOC(=O)COC(C)=O	57.5
CC(=O)[N]C=NOC(=O)COC(C)=O	CC(=O)[N-]C=NOC(=O)COC(C)=O	82.9
CC(=O)NC=NOC(=O)[CH]OC(C)=O	CC(=O)NC=NOC(=O)[CH-]OC(C)=O	53.7
[CH2]C(=O)OCC(=O)ON=CNC(C)=O	[CH2-]C(=O)OCC(=O)ON=CNC(C)=O	66.4
O=C1CC([S])CCN1S	O=C1CC([S-])CCN1S	60.8
O=C1CC(S)CCN1[S]	O=C1CC(S)CCN1[S-]	50.8
C1=C[N]C(c2ccco2)=C1	c1c[n-]c(-c2ccco2)c1	50.3
CN(C)c1c([O])ccc(OC(F)C=O)c1S	CN(C)c1c([O-])ccc(OC(F)C=O)c1S	64.2
CN(C)c1c(O)ccc(OC(F)C=O)c1[S]	CN(C)c1c(O)ccc(OC(F)C=O)c1[S-]	72.7
[C]#CC(C)CCC=C	[C-]#CC(C)CCC=C	68.9
[CH2]C(=O)NCC=CCC(=O)O	[CH2-]C(=O)NCC=CCC(=O)O	58.8
CC(=O)[N]CC=CCC(=O)O	CC(=O)[N-]CC=CCC(=O)O	85.1
CC(=O)NCC=C[CH]C(=O)O	CC(=O)NCC=C[CH-]C(=O)O	50.7
CC(=O)NCC=CCC([O])=O	CC(=O)NCC=CCC(=O)[O-]	96.3
[CH2]C(=O)c1cscc1Cc1ccccc1	[CH2-]C(=O)c1cscc1Cc1ccccc1	52.4
[C]#CC(=O)CCC(=O)O	[C-]#CC(=O)CCC(=O)O	97.4
C#CC(=O)[CH]CC(=O)O	C#CC(=O)[CH-]CC(=O)O	72.6
C#CC(=O)C[CH]C(=O)O	C#CC(=O)C[CH-]C(=O)O	48.3
C#CC(=O)CCC([O])=O	C#CC(=O)CCC(=O)[O-]	85.2